Calculated tautomers (gas phase, 298.15 K, ±1.4 to 3 kJ/mol)

tautomer A                   tautomer B                   ΔH (A to B) (kJ/mol)  ΔG (A to B) (kJ/mol)  B at equilibrium (%)
C=C(O)NCC#CCc1ccccc1         CC(=O)NCC#CCc1ccccc1         -104.2                -108.2                >99
CC(O)=NCC#CCc1ccccc1         CC(=O)NCC#CCc1ccccc1         -49.7                 -55.5                 >99
O=NC(Cl)CCCl                 ON=C(Cl)CCCl                 -75.6                 -73.4                 >99
CC(=O)OOC(O)=Cc1ccc(C#N)cc1  CC(=O)OOC(=O)Cc1ccc(C#N)cc1  -67.5                 -68.7                 >99
C=C(O)OOC(=O)Cc1ccc(C#N)cc1  CC(=O)OOC(=O)Cc1ccc(C#N)cc1  -99.6                 -103.7                >99
NC(S)=C(O)OCS                NC(S)C(=O)OCS                -91.3                 -88.9                 >99
NC(=S)C(O)OCS                NC(S)C(=O)OCS                -22.1                 -24.1                 >99
N=C(S)C(O)OCS                NC(S)C(=O)OCS                -60.0                 -60.3                 >99